Calculated positions (Å) and forces (eV/Å, ±0.009), distorted molecules. Atoms in the order of the SMILES, hydrogens last

# N#C[C@](N)(CF)Oc1ccccc1

Energy above the relaxed shape: 1.44 eV

atom x y z Fx Fy Fz
N1 1.98 -2.41 1.08 -0.19 -0.40 -0.06
C2 1.78 -1.56 0.32 0.91 -0.55 1.66
C3 1.72 -0.34 -0.40 -5.34 -2.34 -6.25
N4 0.83 -0.90 -1.74 1.70 -0.37 1.32
C5 2.94 0.05 -1.09 2.11 1.13 0.72
F6 2.75 0.96 -2.11 -0.36 -0.29 0.39
O7 1.01 0.68 0.09 0.30 2.35 1.64
C8 -0.32 0.55 0.45 -0.21 -0.40 0.21
C9 -0.67 -0.11 1.62 0.10 0.02 -0.05
C10 -2.01 -0.18 1.98 -0.02 0.00 -0.01
C11 -2.99 0.41 1.19 0.01 0.00 0.00
C12 -2.62 1.08 0.03 0.04 -0.01 0.06
C13 -1.29 1.15 -0.35 0.19 0.08 -0.06
H14 -0.09 -1.23 -1.48 -0.03 0.19 0.32
H15 0.75 -0.17 -2.44 0.05 0.30 0.27
H16 3.45 0.55 -0.27 0.99 0.38 -0.29
H17 3.51 -0.78 -1.47 -0.29 -0.05 0.17
H18 0.10 -0.55 2.24 -0.03 -0.01 0.01
H19 -2.29 -0.70 2.89 0.01 0.00 0.00
H20 -4.03 0.35 1.48 0.00 0.00 0.00
H21 -3.38 1.55 -0.59 0.03 0.00 -0.01
H22 -0.98 1.69 -1.24 -0.01 -0.03 -0.01

Bond to hydrogen, length, relaxed length, force on H away from its neighbour:
N4–H14 1.01 1.01 0.05
N4–H15 1.01 1.01 0.03
C5–H16 1.09 1.09 0.42
C5–H17 1.08 1.08 -0.18
C9–H18 1.08 1.08 -0.01
C10–H19 1.08 1.08 0.00
C11–H20 1.08 1.08 0.00
C12–H21 1.09 1.09 -0.02
C13–H22 1.09 1.09 -0.01

# O=C(/C=C\C(F)F)OCc1ccco1

Energy above the relaxed shape: 4.70 eV

atom x y z Fx Fy Fz
O1 0.71 -1.22 0.06 0.07 -0.08 0.04
C2 0.60 -0.47 -0.88 -0.01 0.09 -0.04
C3 0.02 -0.79 -2.21 -0.04 0.03 0.00
C4 -0.40 -1.99 -2.60 -0.02 -0.05 0.00
C5 -0.39 -3.26 -1.80 -0.01 0.01 0.01
F6 -1.66 -3.72 -1.70 0.02 0.00 -0.01
F7 0.32 -4.19 -2.50 0.00 -0.01 -0.01
O8 1.00 0.81 -0.87 0.08 -0.77 -1.43
C9 1.54 1.26 0.40 9.35 -2.80 -7.72
C10 0.65 1.84 1.04 -14.58 -1.27 16.85
C11 -0.16 1.00 2.36 1.28 1.97 -2.72
C12 -1.13 1.91 2.88 1.68 -1.71 -0.76
C13 -1.02 3.04 2.13 0.83 -0.23 -0.75
O14 -0.06 2.90 1.19 0.04 4.95 -2.70
H15 -0.04 0.04 -2.89 0.00 -0.01 0.00
H16 -0.81 -2.12 -3.59 0.01 0.00 -0.01
H17 0.03 -3.17 -0.81 0.00 0.00 0.00
H18 2.14 2.13 0.14 1.47 -0.18 -1.06
H19 2.15 0.48 0.83 -0.39 0.16 0.39
H20 0.05 -0.01 2.68 0.08 -0.12 0.05
H21 -1.81 1.74 3.69 0.01 -0.02 0.02
H22 -1.53 3.98 2.15 0.15 0.01 -0.18

Bond to hydrogen, length, relaxed length, force on H away from its neighbour:
C3–H15 1.07 1.07 -0.01
C4–H16 1.08 1.08 0.01
C5–H17 1.08 1.08 0.00
C9–H18 1.09 1.09 0.92
C9–H19 1.08 1.08 -0.18
C11–H20 1.08 1.08 0.14
C12–H21 1.07 1.07 0.01
C13–H22 1.07 1.07 -0.07

# O=C(O)C(=O)/C=C/[C@H](O)C1CC1

Energy above the relaxed shape: 7.90 eV

atom x y z Fx Fy Fz
O1 -3.42 -2.76 0.67 -15.66 6.59 13.11
C2 -2.74 -3.18 -0.01 12.46 -7.66 -11.60
O3 -2.75 -4.36 -0.74 -1.84 0.76 1.18
C4 -1.49 -2.46 -0.13 9.53 -2.74 -6.47
O5 -0.73 -3.18 -0.97 -1.22 3.45 2.85
C6 -0.79 -1.16 0.52 -14.83 -8.85 3.67
C7 0.10 -0.60 -0.03 12.29 6.35 -2.97
C8 0.76 0.67 0.64 -5.99 -2.93 4.33
O9 -0.36 1.02 1.72 1.37 0.90 -0.24
C10 0.67 1.77 -0.15 -0.88 0.99 -4.77
C11 1.44 2.89 0.03 4.90 7.87 5.95
C12 1.94 2.03 -0.93 4.14 -3.45 -5.35
H13 -1.88 -4.42 -1.17 0.08 0.44 0.11
H14 -1.77 -1.08 1.12 2.53 2.21 0.89
H15 0.85 -0.96 -0.75 -1.30 -0.46 -0.14
H16 1.51 0.67 1.42 1.49 -0.97 -0.89
H17 0.00 1.91 1.94 -0.94 -0.93 0.26
H18 -0.20 2.09 -0.72 -0.42 -1.29 0.12
H19 1.21 3.99 -0.21 -0.33 -1.84 0.23
H20 2.21 2.92 0.97 -2.13 0.00 -1.81
H21 1.90 2.21 -2.02 -0.48 0.24 0.98
H22 2.96 1.40 -0.82 -2.77 1.31 0.55

Bond to hydrogen, length, relaxed length, force on H away from its neighbour:
O3–H13 0.97 0.97 0.00
C6–H14 1.15 1.07 -1.54
C7–H15 1.10 1.08 -0.64
C8–H16 1.08 1.10 0.39
O9–H17 0.98 0.96 -1.13
C10–H18 1.09 1.08 -0.11
C11–H19 1.15 1.09 -1.74
C11–H20 1.22 1.08 -2.75
C12–H21 1.11 1.08 -0.91
C12–H22 1.20 1.07 -2.98

# C=C(C)C/N=C\[S@](C)=O

Energy above the relaxed shape: 2.01 eV

atom x y z Fx Fy Fz
C1 1.63 0.76 0.84 -1.35 8.21 -2.65
C2 0.90 -0.15 1.22 -4.34 -6.35 3.53
C3 1.40 -1.44 1.91 3.47 2.06 -6.60
C4 -0.61 -0.14 1.17 -1.41 -0.30 1.14
N5 -1.18 1.16 0.70 -1.10 -1.88 -3.50
C6 -1.71 1.13 -0.54 2.40 -0.06 5.40
S7 -1.90 -0.16 -1.70 -0.17 -0.14 -0.71
C8 -0.26 0.06 -2.39 -0.33 1.12 -3.92
O9 -2.86 0.41 -2.67 -0.07 -0.31 -0.06
H10 1.13 1.80 0.59 0.96 -2.28 0.02
H11 2.61 0.80 0.75 4.40 -0.28 0.15
H12 1.12 -1.60 2.82 -1.84 -0.59 5.13
H13 2.52 -1.37 1.84 -0.92 -0.25 0.45
H14 1.15 -2.25 1.26 -0.37 -0.89 -0.17
H15 -0.99 -1.10 0.68 0.53 1.41 -0.02
H16 -1.02 -0.29 2.23 0.62 0.40 -1.01
H17 -2.10 2.06 -0.80 -0.89 1.42 -1.11
H18 -0.19 -0.63 -3.34 0.03 1.01 2.26
H19 0.50 -0.02 -1.66 0.83 -0.61 0.67
H20 -0.18 1.13 -2.85 -0.45 -1.69 0.99

Bond to hydrogen, length, relaxed length, force on H away from its neighbour:
C1–H10 1.18 1.08 -2.42
C1–H11 0.98 1.08 4.35
C3–H12 0.97 1.09 5.47
C3–H13 1.12 1.09 -0.96
C3–H14 1.07 1.09 0.86
C4–H15 1.14 1.09 -1.35
C4–H16 1.15 1.09 -1.21
C6–H17 1.04 1.10 1.88
C8–H18 1.18 1.09 -2.42
C8–H19 1.06 1.09 1.11
C8–H20 1.17 1.09 -1.97

# CC(C)CSC(=O)CN(C)C

Energy above the relaxed shape: 0.38 eV

atom x y z Fx Fy Fz
C1 1.33 -0.97 -2.91 1.83 -0.49 0.05
C2 2.07 -0.55 -1.61 -1.00 0.03 -0.44
C3 3.56 -0.37 -1.83 0.43 -1.75 -0.42
C4 1.49 0.75 -1.09 0.58 0.14 1.79
S5 -0.24 0.62 -0.52 0.09 0.25 -0.51
C6 0.06 -0.08 1.06 -0.48 -0.09 0.05
O7 1.15 -0.31 1.51 0.73 -0.12 0.26
C8 -1.22 -0.47 1.79 0.58 0.28 0.92
N9 -2.31 0.42 1.47 -1.13 -3.15 -1.57
C10 -3.57 -0.26 1.73 -0.40 -0.28 -0.65
C11 -2.25 1.64 2.10 0.63 3.34 0.22
H12 1.52 -0.25 -3.71 -0.16 0.09 0.15
H13 0.29 -1.11 -2.76 -0.70 0.02 0.12
H14 1.77 -1.93 -3.27 -0.32 0.36 0.16
H15 1.87 -1.31 -0.85 0.27 0.09 -0.17
H16 3.77 0.39 -2.57 0.03 0.15 -0.07
H17 4.08 -0.14 -0.90 0.02 0.15 0.06
H18 4.00 -1.35 -2.21 -0.41 1.17 0.36
H19 1.50 1.52 -1.85 -0.04 0.28 -0.22
H20 2.08 1.10 -0.19 -0.71 -0.33 -1.16
H21 -1.40 -1.52 1.53 -0.31 0.39 -0.13
H22 -1.00 -0.45 2.88 0.07 -0.06 -0.48
H23 -4.43 0.35 1.44 0.26 0.13 -0.19
H24 -3.72 -0.45 2.79 0.10 -0.22 0.56
H25 -3.65 -1.22 1.19 0.23 0.61 0.29
H26 -3.09 2.31 1.72 0.96 -0.77 0.70
H27 -2.27 1.56 3.20 -0.15 0.19 -0.11
H28 -1.29 2.16 1.81 -0.99 -0.43 0.43

Bond to hydrogen, length, relaxed length, force on H away from its neighbour:
C1–H12 1.09 1.09 -0.08
C1–H13 1.06 1.09 0.70
C1–H14 1.12 1.09 -0.49
C2–H15 1.09 1.10 -0.23
C3–H16 1.08 1.09 0.16
C3–H17 1.09 1.09 0.09
C3–H18 1.14 1.09 -1.28
C4–H19 1.08 1.10 0.35
C4–H20 1.13 1.09 -1.39
C8–H21 1.10 1.09 -0.29
C8–H22 1.11 1.09 -0.46
C10–H23 1.09 1.09 -0.08
C10–H24 1.09 1.09 0.57
C10–H25 1.10 1.09 -0.69
C11–H26 1.14 1.09 -1.39
C11–H27 1.10 1.10 -0.12
C11–H28 1.13 1.09 -1.15

# COCc1ccc([C@H]2CO2)cc1

Energy above the relaxed shape: 2.50 eV

atom x y z Fx Fy Fz
C1 0.43 -3.43 -1.13 5.78 -3.03 -3.79
O2 1.78 -2.84 -1.06 -1.64 2.60 -0.78
C3 1.67 -1.40 -1.61 1.73 -2.64 -0.44
C4 0.94 -0.45 -0.73 0.53 -3.13 0.84
C5 -0.01 0.31 -1.29 -3.02 4.35 2.56
C6 -0.81 1.27 -0.47 6.61 -7.66 0.68
C7 -0.68 1.14 0.88 -0.69 2.57 2.00
C8 -1.40 2.09 1.82 -0.17 -0.61 -0.80
C9 -1.46 3.53 1.58 0.38 1.18 -1.48
O10 -2.56 2.67 1.21 -0.04 0.55 1.04
C11 0.21 0.35 1.49 4.30 -5.08 -0.72
C12 1.07 -0.64 0.64 -3.10 4.82 2.11
H13 -0.17 -2.97 -0.53 -3.84 2.87 3.01
H14 0.19 -3.48 -2.23 -0.42 0.04 1.18
H15 0.65 -4.42 -0.73 -0.54 -0.09 -0.31
H16 2.75 -1.12 -1.63 -0.69 -0.17 -0.43
H17 1.23 -1.51 -2.64 0.57 0.42 1.05
H18 -0.22 0.35 -2.31 0.07 -0.19 -1.64
H19 -1.42 1.86 -0.87 -5.08 4.81 -3.31
H20 -1.51 1.74 2.85 -0.16 0.05 -0.30
H21 -1.60 4.29 2.38 -0.14 -0.91 -0.56
H22 -0.95 3.93 0.65 -0.35 -0.46 1.28
H23 0.42 0.27 2.59 -0.68 0.33 -1.12
H24 1.74 -1.26 1.16 0.59 -0.64 -0.03

Bond to hydrogen, length, relaxed length, force on H away from its neighbour:
C1–H13 0.97 1.09 5.63
C1–H14 1.13 1.10 -1.06
C1–H15 1.09 1.08 -0.14
C3–H16 1.12 1.09 -0.70
C3–H17 1.13 1.10 -1.22
C5–H18 1.04 1.08 1.58
C6–H19 0.94 1.08 7.74
C8–H20 1.09 1.09 -0.28
C9–H21 1.11 1.09 -1.01
C9–H22 1.13 1.08 -1.37
C11–H23 1.12 1.08 -1.25
C12–H24 1.05 1.08 0.74

# O=[N+]([O-])c1ccc(/N=C\C=C\O)cc1

Energy above the relaxed shape: 7.35 eV

atom x y z Fx Fy Fz
O1 1.59 3.62 -2.29 1.84 0.01 -0.86
N2 0.41 3.20 -2.37 33.51 -21.91 10.95
O3 -0.36 3.76 -2.56 -33.97 22.82 -9.23
C4 0.36 1.86 -1.71 -2.07 -3.08 -0.37
C5 -0.99 1.36 -1.51 3.98 7.33 -2.97
C6 -1.12 0.12 -1.26 -3.49 -7.11 4.28
C7 -0.13 -0.77 -0.79 4.66 5.82 -3.74
N8 -0.30 -2.03 -0.53 -1.71 -5.49 5.69
C9 -0.39 -2.40 0.79 0.60 2.57 -1.68
C10 -0.17 -1.43 1.97 -1.86 -3.85 -2.62
C11 -0.45 -1.95 3.17 2.37 5.34 -0.16
O12 -0.22 -1.12 4.24 -2.28 -11.76 4.04
C13 1.28 -0.27 -1.08 -3.45 -3.25 1.40
C14 1.47 0.95 -1.55 0.81 5.72 -0.45
H15 -1.72 2.12 -1.81 -0.37 -0.84 0.46
H16 -2.13 -0.26 -0.96 0.49 0.24 -0.88
H17 -0.64 -3.42 1.12 0.33 0.30 -0.88
H18 -0.07 -0.41 1.73 0.48 1.16 0.09
H19 -0.62 -2.91 3.43 -0.71 -3.08 0.70
H20 -0.12 -0.34 3.98 1.50 10.80 -3.68
H21 2.06 -0.98 -0.96 0.63 -0.27 0.26
H22 2.47 1.51 -1.61 -1.28 -1.45 -0.34

Bond to hydrogen, length, relaxed length, force on H away from its neighbour:
C5–H15 1.10 1.08 -0.46
C6–H16 1.12 1.08 -0.76
C9–H17 1.10 1.08 -0.62
C10–H18 1.05 1.08 1.15
C11–H19 1.01 1.08 3.23
O12–H20 0.83 0.97 11.51
C13–H21 1.06 1.07 0.67
C14–H22 1.15 1.08 -1.81

# C#C[C@H](C)CO

Energy above the relaxed shape: 1.51 eV

atom x y z Fx Fy Fz
C1 0.87 1.53 -1.66 3.99 12.35 -14.98
C2 0.65 0.82 -0.87 -3.27 -12.26 14.73
C3 0.38 -0.11 0.33 -0.14 2.39 -1.26
C4 0.58 -1.53 -0.04 0.28 -2.51 0.12
C5 -1.05 0.11 0.73 -1.59 0.43 -1.36
O6 -1.37 1.47 1.04 -1.25 -3.43 3.96
H7 1.12 2.15 -2.57 -0.55 -1.06 1.93
H8 0.95 0.20 1.22 0.23 -0.18 -0.79
H9 -0.11 -1.93 -0.83 0.75 0.77 0.60
H10 0.41 -2.18 0.84 -0.12 0.38 -0.28
H11 1.62 -1.76 -0.31 -0.35 0.25 -0.29
H12 -1.74 -0.23 -0.10 0.72 0.20 0.72
H13 -1.27 -0.50 1.58 -0.23 -0.06 0.61
H14 -1.10 2.00 0.39 1.53 2.73 -3.70

Bond to hydrogen, length, relaxed length, force on H away from its neighbour:
C1–H7 1.13 1.06 -2.26
C3–H8 1.10 1.10 -0.57
C4–H9 1.12 1.09 -1.16
C4–H10 1.11 1.08 -0.43
C4–H11 1.10 1.09 -0.31
C5–H12 1.13 1.09 -1.03
C5–H13 1.07 1.08 0.57
O6–H14 0.88 0.96 4.84